**Bond strengths, calculated (isolated molecules, 298.15 K, machine-learned potential, ±2 kJ/mol)**

C#Cc1cocc1Cc1ccccc1

| bond | radicals formed | bond dissociation enthalpy (kJ/mol) |
| --- | --- | --- |
| C-C | [C]#C + [c]1cocc1Cc1ccccc1 | 617.7 |
| C-H | [C]#Cc1cocc1Cc1ccccc1 + hydrogen atom, [H] | 537.7 |
| C-H | C#Cc1co[c]c1Cc1ccccc1 + hydrogen atom, [H] | 504.6 |
| C-H | C#Cc1[c]occ1Cc1ccccc1 + hydrogen atom, [H] | 502.6 |
| C-H | C#Cc1cocc1Cc1cc[c]cc1 + hydrogen atom, [H] | 472.5 |
| C-H | C#Cc1cocc1Cc1[c]cccc1 + hydrogen atom, [H] | 472.0 |
| C-H | C#Cc1cocc1Cc1c[c]ccc1 + hydrogen atom, [H] | 471.2 |
| C-C | C#Cc1[c]coc1 + benzyl radical, [CH2]c1ccccc1 | 418.7 |
| C-C | C#Cc1cocc1[CH2] + phenyl radical, [c]1ccccc1 | 384.9 |
| C-H | C#Cc1cocc1[CH]c1ccccc1 + hydrogen atom, [H] | 345.3 |

C#Cc1cocc1F

| bond | radicals formed | bond dissociation enthalpy (kJ/mol) |
| --- | --- | --- |
| C-C | [C]#C + Fc1[c]coc1 | 615.4 |
| C-H | [C]#Cc1cocc1F + hydrogen atom, [H] | 546.6 |
| C-F | C#Cc1[c]coc1 + fluorine atom, [F] | 531.8 |
| C-H | C#Cc1co[c]c1F + hydrogen atom, [H] | 510.9 |
| C-H | C#Cc1[c]occ1F + hydrogen atom, [H] | 504.7 |